Calculated positions (Å), displacements from the relaxed shape (Å), forces (kJ/mol/Å, ±0.9) and work on the way back, half of force times distance (kJ/mol), distorted molecules. Atoms in the order of the SMILES, hydrogens last

**COc1ccc([C@H]2C=C[C@@H](C(F)F)C=C2)cc1**

{"atoms": ["C", "O", "C", "C", "C", "C", "C", "C", "C", "C", "C", "F", "F", "C", "C", "C", "C", "H", "H", "H", "H", "H", "H", "H", "H", "H", "H", "H", "H", "H", "H"],
 "positions": [[2.843, -1.251, -4.393], [2.636, -1.668, -3.042], [1.778, -0.938, -2.352], [1.071, 0.131, -2.816], [0.157, 0.823, -1.992], [-0.034, 0.425, -0.678], [-1.063, 1.171, 0.224], [-2.179, 0.233, 0.619], [-2.459, -0.013, 1.873], [-1.783, 0.567, 3.088], [-1.227, -0.502, 4.023], [-2.36, -1.242, 4.415], [-0.734, 0.093, 5.12], [-0.659, 1.515, 2.662], [-0.319, 1.72, 1.366], [0.674, -0.704, -0.197], [1.566, -1.319, -1.015], [3.593, -1.913, -4.791], [1.938, -1.321, -4.971], [3.237, -0.219, -4.459], [1.175, 0.533, -3.869], [-0.402, 1.67, -2.398], [-1.481, 1.921, -0.359], [-2.717, -0.273, -0.146], [-3.289, -0.68, 2.184], [-2.524, 1.145, 3.628], [-0.504, -1.122, 3.55], [-0.081, 2.016, 3.477], [0.466, 2.422, 1.192], [0.521, -1.011, 0.8], [2.114, -2.228, -0.637]],
 "displacements": [[-0.028, -0.004, 0.01], [-0.02, -0.017, 0.023], [0.023, -0.006, -0.006], [0.022, -0.03, 0.018], [0.01, 0.001, 0.005], [0.029, 0.01, 0.01], [-0.018, 0.033, 0.009], [-0.022, 0.009, -0.023], [0.026, 0.006, -0.037], [0.0, -0.036, 0.008], [0.031, -0.025, 0.018], [-0.078, 0.015, -0.03], [-0.039, 0.008, 0.011], [0.006, 0.002, -0.004], [0.024, -0.029, -0.028], [0.017, -0.018, 0.018], [0.012, 0.036, 0.013], [-0.02, 0.014, 0.015], [-0.015, 0.001, 0.017], [-0.013, 0.006, -0.007], [-0.01, 0.024, -0.023], [-0.003, -0.003, -0.014], [-0.004, -0.027, 0.024], [-0.009, -0.01, 0.007], [0.01, 0.016, 0.049], [-0.018, -0.017, -0.058], [0.01, 0.001, 0.012], [0.026, 0.026, 0.017], [-0.013, 0.005, 0.023], [0.012, 0.011, -0.003], [0.002, -0.021, 0.031]],
 "forces": [[63.8, 32.7, 39.3], [97.7, -38.0, -130.2], [-77.6, 23.5, 148.2], [-71.1, 190.3, -195.5], [24.1, -27.8, 17.8], [-83.8, 16.6, 10.7], [123.8, -266.4, -22.3], [106.3, 66.5, -25.3], [-122.3, -116.4, 227.8], [131.4, 91.4, -118.3], [-280.7, 100.2, -18.9], [139.8, 10.0, -3.5], [26.6, -27.3, 29.7], [44.0, -3.8, 7.9], [-89.9, 36.0, 223.3], [-54.5, 161.5, -89.5], [119.6, -213.3, 28.6], [11.1, -25.3, -9.9], [-40.4, -6.7, -17.8], [-24.1, -38.7, 21.9], [-1.8, -72.1, 135.6], [23.6, -29.2, 13.2], [-62.0, 159.2, -110.2], [-32.7, -12.9, -59.3], [51.9, 30.1, -64.5], [-13.8, -3.5, 46.5], [52.8, -76.9, -3.5], [-52.2, -49.1, -81.4], [48.0, 25.0, -38.5], [-7.9, -41.4, 89.2], [-49.8, 105.8, -50.7]],
 "work": [[0.8], [2.2], [1.4], [5.4], [-0.2], [1.1], [5.6], [0.6], [6.2], [2.1], [5.8], [5.3], [0.5], [-0.1], [4.7], [2.7], [2.9], [0.4], [-0.1], [0.0], [2.4], [0.1], [3.3], [0.0], [1.1], [1.2], [-0.2], [2.0], [0.7], [0.4], [1.9]]}

Sum of the work: 60.2 kJ/mol. Energy above the relaxed shape: 60.3 kJ/mol

**CCC[C@@](N)(O)c1ccc(OC)cc1**

{"atoms": ["C", "C", "C", "C", "N", "O", "C", "C", "C", "C", "O", "C", "C", "C", "H", "H", "H", "H", "H", "H", "H", "H", "H", "H", "H", "H", "H", "H", "H", "H", "H"],
 "positions": [[-0.346, 3.903, 1.036], [-0.179, 2.221, 1.13], [-1.545, 1.472, 1.228], [-1.373, -0.011, 1.183], [-0.664, -0.257, 2.66], [-2.729, -0.475, 1.256], [-0.441, -0.653, 0.144], [0.781, -1.037, 0.336], [1.548, -1.445, -0.69], [0.944, -1.597, -1.94], [1.647, -2.139, -2.937], [2.728, -2.49, -2.938], [-0.402, -1.296, -2.131], [-1.161, -0.787, -1.026], [-0.984, 4.242, 1.725], [0.538, 4.353, 0.965], [-0.978, 3.959, 0.087], [0.395, 2.041, 2.112], [0.447, 1.885, 0.326], [-2.108, 1.707, 0.364], [-2.176, 1.734, 1.99], [-1.234, 0.068, 3.417], [-0.622, -1.246, 2.725], [-2.74, -1.671, 1.135], [1.344, -0.844, 1.251], [2.648, -1.631, -0.628], [3.47, -1.711, -2.666], [3.224, -2.807, -3.985], [3.093, -3.277, -2.259], [-0.919, -1.607, -2.925], [-2.242, -0.59, -1.12]],
 "displacements": [[0.076, 0.137, 0.039], [0.003, -0.049, -0.011], [-0.054, -0.026, 0.047], [-0.03, 0.004, -0.157], [0.042, 0.042, 0.055], [-0.035, 0.023, -0.03], [0.094, -0.03, -0.065], [-0.028, -0.097, -0.01], [0.004, 0.022, 0.028], [0.019, 0.074, 0.006], [0.103, 0.036, 0.109], [-0.181, 0.031, -0.031], [0.022, 0.049, -0.029], [-0.021, 0.042, 0.011], [0.027, 0.091, -0.104], [0.021, 0.035, -0.004], [-0.011, -0.027, 0.01], [0.009, -0.024, 0.063], [0.025, -0.027, 0.02], [-0.049, 0.032, 0.099], [-0.064, -0.12, -0.019], [0.06, 0.019, 0.065], [-0.017, 0.052, -0.01], [-0.082, -0.214, -0.104], [0.043, -0.08, -0.041], [0.062, 0.074, -0.058], [-0.043, -0.06, -0.021], [0.002, 0.093, -0.111], [0.051, 0.019, -0.108], [-0.03, -0.1, 0.139], [-0.057, -0.008, 0.044]],
 "forces": [[-275.4, -620.6, -411.5], [-19.5, 244.4, 315.9], [285.4, 31.2, -303.4], [115.5, -88.0, 539.1], [-12.1, 26.0, -296.9], [59.0, -535.2, -124.7], [-737.7, 237.4, 111.7], [467.8, 31.3, 246.8], [187.0, -96.8, -243.9], [9.7, -4.3, 117.8], [-1804.5, 464.9, -211.9], [1977.9, -497.2, -120.9], [23.2, 97.2, 384.8], [171.6, -120.5, -267.7], [-186.0, 123.1, 307.0], [324.2, 178.7, -25.3], [114.9, 50.6, 75.2], [-71.3, 2.3, -147.0], [1.5, -17.7, -47.4], [-61.8, 48.1, -127.5], [-96.5, 62.1, 226.5], [-68.8, 25.6, -2.9], [11.6, -101.1, 33.6], [24.1, 527.2, 56.2], [-76.7, -8.9, 9.3], [-118.9, 4.6, 27.9], [28.2, 44.0, 6.4], [-155.9, 39.2, 164.1], [-61.4, -65.4, 25.7], [-141.6, -82.2, -332.5], [86.7, 0.3, 15.5]],
 "work": [[61.0], [7.8], [15.2], [44.2], [7.9], [5.3], [41.9], [9.3], [4.1], [-0.3], [96.1], [184.8], [2.9], [5.8], [12.9], [-6.6], [0.9], [5.0], [0.2], [4.0], [2.8], [1.9], [2.9], [60.3], [1.5], [4.3], [2.0], [7.4], [3.6], [16.9], [2.1]]}

Sum of the work: 608.3 kJ/mol. Energy above the relaxed shape: 584.8 kJ/mol

**CP(C)/C=N/C(=O)CO**

{"atoms": ["C", "P", "C", "C", "N", "C", "O", "C", "O", "H", "H", "H", "H", "H", "H", "H", "H", "H", "H"],
 "positions": [[0.462, -1.028, 2.273], [0.554, -1.92, 0.68], [-1.043, -2.829, 0.656], [0.094, -0.583, -0.451], [0.32, 0.649, -0.187], [0.14, 1.589, -1.051], [-1.099, 1.511, -1.807], [0.889, 2.726, -1.346], [0.479, 3.582, -2.373], [-0.49, -0.515, 2.392], [0.603, -1.74, 3.085], [1.264, -0.294, 2.311], [-0.977, -3.664, 1.352], [-1.214, -3.237, -0.339], [-1.884, -2.195, 0.936], [-0.332, -0.873, -1.418], [1.884, 2.325, -1.549], [0.943, 3.249, -0.386], [-0.388, 3.264, -2.653]],
 "displacements": [[0.0, 0.0, 0.0], [0.0, 0.0, 0.0], [0.0, 0.0, 0.0], [0.0, 0.0, 0.0], [0.0, 0.0, 0.0], [0.206, 0.014, 0.127], [0.0, 0.0, 0.0], [0.0, 0.0, 0.0], [0.0, 0.0, 0.0], [0.0, 0.0, 0.0], [0.0, 0.0, 0.0], [0.0, 0.0, 0.0], [0.0, 0.0, 0.0], [0.0, 0.0, 0.0], [0.0, 0.0, 0.0], [0.0, 0.0, 0.0], [0.0, 0.0, 0.0], [0.0, 0.0, 0.0], [0.0, 0.0, 0.0]],
 "forces": [[5.2, -4.2, 3.7], [-31.0, 23.0, 0.6], [0.0, -6.7, 2.7], [-14.6, -24.3, 7.4], [205.0, -168.5, 240.6], [-1043.9, -93.0, -620.3], [542.3, 55.6, 320.4], [255.9, 198.4, 21.6], [-6.6, -47.1, 32.8], [-2.0, -0.6, 0.0], [-0.3, 1.6, -1.3], [1.0, -0.1, 1.0], [-0.5, -0.2, -0.8], [-0.1, 0.3, -0.3], [3.9, -0.9, -0.5], [24.8, 13.6, -12.5], [44.5, 43.1, -5.1], [31.2, 33.8, 2.5], [-14.5, -23.7, 7.3]],
 "work": [[0.0], [0.0], [0.0], [0.0], [0.0], [147.6], [0.0], [0.0], [0.0], [0.0], [0.0], [0.0], [0.0], [0.0], [0.0], [0.0], [0.0], [0.0], [0.0]]}

Sum of the work: 147.6 kJ/mol. Energy above the relaxed shape: 175.5 kJ/mol